**Bond lengths and angles, computed (isolated molecules, atoms numbered as in the SMILES, hydrogens last)**

NC(=O)[C@@H]1C[C@@H](O)C(=O)O1

bond,length (Å)
N1-C2,1.351
C2=O3,1.214
C2-C4,1.525
C4-C5,1.529
C5-C6,1.515
C6-O7,1.399
C6-C8,1.519
C8=O9,1.195
C8-O10,1.356
O10-C4,1.445

angle,value (degrees)
N1-C2-O3,124.5
N1-C2-C4,115.8
O3-C2-C4,119.7
C2-C4-C5,112.2
C2-C4-O10,111.4
C5-C4-O10,105.7
C4-C5-C6,101.3
C5-C6-O7,113.7
C5-C6-C8,102.4
O7-C6-C8,111.7
C6-C8-O9,126.8
C6-C8-O10,109.7
O9-C8-O10,123.5
C8-O10-C4,109.5

NC(=O)[C@@H]1C[C@H](O)C(=O)O1

bond,length (Å)
N1-C2,1.348
C2=O3,1.215
C2-C4,1.515
C4-C5,1.530
C5-C6,1.515
C6-O7,1.397
C6-C8,1.518
C8=O9,1.195
C8-O10,1.354
O10-C4,1.446

angle,value (degrees)
N1-C2-O3,124.9
N1-C2-C4,115.9
O3-C2-C4,119.1
C2-C4-C5,112.4
C2-C4-O10,111.3
C5-C4-O10,105.4
C4-C5-C6,101.0
C5-C6-O7,114.0
C5-C6-C8,101.9
O7-C6-C8,111.9
C6-C8-O9,126.8
C6-C8-O10,109.5
O9-C8-O10,123.7
C8-O10-C4,109.6